Computed enthalpies of homolysis of C=Cc1cnc(C2CC2)cn1 (isolated molecules, 298.15 K, ±2 kJ/mol)

| bond | radicals formed | enthalpy of homolysis (kJ/mol) |
| --- | --- | --- |
| C-C | vinyl radical, [CH]=C + [c]1cnc(C2CC2)cn1 | 474.4 |
| C-C | C=Cc1cn[c]cn1 + [CH]1CC1 | 467.6 |
| C-H | [CH]=Cc1cnc(C2CC2)cn1 + hydrogen atom, [H] | 466.9 |
| C-H | C=Cc1cnc(C2[CH]C2)cn1 + hydrogen atom, [H] | 463.0 |
| C-H | C=Cc1cnc(C2CC2)[c]n1 + hydrogen atom, [H] | 445.4 |
| C-H | C=Cc1[c]nc(C2CC2)cn1 + hydrogen atom, [H] | 444.8 |
| C-H | C=[C]c1cnc(C2CC2)cn1 + hydrogen atom, [H] | 441.3 |
| C-H | C=Cc1cnc([C]2CC2)cn1 + hydrogen atom, [H] | 415.0 |